Distorted molecules, computed positions (nm) and forces (kJ/mol/nm, ±9). Atoms in the order of the SMILES, hydrogens last

Br/C=N\Cc1ccco1

Energy above the relaxed shape: 39.0 kJ/mol

atom x y z Fx Fy Fz
Br1 -0.1374 -0.3772 0.1107 -208 -163 30
C2 0.0274 -0.3000 0.0537 938 -395 49
N3 0.0468 -0.1795 0.0276 -593 319 -173
C4 -0.0663 -0.0845 0.0360 1086 -615 -1595
C5 -0.0164 0.0478 -0.0063 -1977 1070 394
C6 0.0986 0.0966 -0.0455 3937 583 -1218
C7 0.0828 0.2400 -0.0685 1142 -81 -375
C8 -0.0457 0.2665 -0.0394 2205 -2082 -269
O9 -0.1060 0.1538 -0.0035 -1699 -1727 887
H10 0.1099 -0.3736 0.0501 -656 445 12
H11 -0.0996 -0.0844 0.1349 -688 171 1618
H12 -0.1485 -0.1181 -0.0278 45 2 48
H13 0.1944 0.0404 -0.0618 -1296 614 301
H14 0.1594 0.3102 -0.1054 -586 -571 355
H15 -0.1033 0.3488 -0.0434 -1648 2430 -64

Bond to hydrogen, length, relaxed length, force on H away from its neighbour:
C2–H10 0.1106 0.1080 -786
C4–H11 0.1044 0.1093 1753
C4–H12 0.1093 0.1093 -62
C6–H13 0.1123 0.1074 -1457
C7–H14 0.1103 0.1075 -889
C8–H15 0.1005 0.1074 2936

C=C[C@H](CN)N/C=C/c1ccc(C)cc1

Energy above the relaxed shape: 653.0 kJ/mol

atom x y z Fx Fy Fz
C1 0.4025 -0.0424 -0.0908 1065 -4295 -2030
C2 0.3491 0.0557 -0.0293 2206 719 5522
C3 0.2622 0.1530 -0.0675 -6264 5074 -3385
C4 0.3196 0.3004 -0.0680 1905 -1154 -4141
N5 0.2243 0.3959 -0.1360 494 -3243 9582
N6 0.1318 0.1733 0.0202 3023 -1135 -552
C7 0.0557 0.0553 0.0352 -3806 5266 -1127
C8 -0.0846 0.0771 0.0368 3051 -6292 670
C9 -0.1693 -0.0488 0.0494 -732 2235 -212
C10 -0.1118 -0.1791 0.0870 -1713 1930 -611
C11 -0.1945 -0.2855 0.0969 -5415 794 -96
C12 -0.3576 -0.2619 0.0775 6624 1126 -274
C13 -0.4351 -0.3874 0.0905 -1770 1091 836
C14 -0.3965 -0.1273 0.0430 15476 -4554 4973
C15 -0.3112 -0.0229 0.0244 3081 56 1304
H16 0.4662 -0.1243 -0.0433 -669 1611 -690
H17 0.3659 -0.0619 -0.1927 371 -125 327
H18 0.3836 0.0839 0.0729 -10 -845 -286
H19 0.2175 0.1292 -0.1789 1173 676 2076
H20 0.3601 0.3377 0.0253 -686 -55 374
H21 0.4191 0.2925 -0.1376 -1876 87 1434
H22 0.2119 0.3798 -0.2213 -867 -1542 -8417
H23 0.2586 0.4792 -0.1141 1165 4313 433
H24 0.0922 0.2667 -0.0049 35 -1543 208
H25 0.1077 -0.0339 0.0184 368 -1151 204
H26 -0.1350 0.1668 0.0348 -515 1933 -88
H27 -0.0092 -0.1853 0.1149 570 3 -54
H28 -0.1721 -0.3848 0.1317 489 -115 -74
H29 -0.5202 -0.3763 0.0215 137 -796 173
H30 -0.4767 -0.3856 0.1926 -253 -122 -237
H31 -0.3837 -0.4834 0.0877 265 359 -684
H32 -0.4761 -0.1288 0.0183 -17645 821 -4923
H33 -0.3517 0.0811 0.0129 720 -1124 -235

Bond to hydrogen, length, relaxed length, force on H away from its neighbour:
C1–H16 0.1141 0.1080 -1817
C1–H17 0.1100 0.1084 -404
C2–H18 0.1115 0.1085 -479
C3–H19 0.1224 0.1100 -2450
C4–H20 0.1083 0.1092 47
C4–H21 0.1217 0.1093 -2360
N5–H22 0.0877 0.1012 8594
N5–H23 0.0927 0.1010 4409
N6–H24 0.1045 0.1012 -1442
C7–H25 0.1046 0.1084 1132
C8–H26 0.1029 0.1085 1939
C10–H27 0.1065 0.1082 535
C11–H28 0.1076 0.1083 184
C13–H29 0.1101 0.1089 -295
C13–H30 0.1103 0.1091 -126
C13–H31 0.1089 0.1089 -174
C14–H32 0.0834 0.1084 18294
C15–H33 0.1122 0.1083 -1278